**Conformers of N#CC[C@@H](CO)COC(F)(F)F (calculated, isolated molecules, atoms numbered as in the SMILES, hydrogens last, machine-learned potential, ±0.1 kcal/mol)**

| conformer | shape | relative energy (kcal/mol) |
| --- | --- | --- |
| 1 | C2-C3-C4-C5 61°; C3-C4-C5-O6 62°; C4-C5-O6-H18 -170°; C3-C4-C7-O8 63°; C4-C7-O8-C9 -179° | 0.00 |
| 2 | C2-C3-C4-C5 61°; C3-C4-C5-O6 59°; C4-C5-O6-H18 -180°; C3-C4-C7-O8 174°; C4-C7-O8-C9 179° | 0.43 |
| 3 | C2-C3-C4-C5 175°; C3-C4-C5-O6 -62°; C4-C5-O6-H18 176°; C3-C4-C7-O8 -61°; C4-C7-O8-C9 -177° | 0.46 |
| 4 | C2-C3-C4-C5 176°; C3-C4-C5-O6 -175°; C4-C5-O6-H18 -172°; C3-C4-C7-O8 -59°; C4-C7-O8-C9 -174° | 0.65 |
| 5 | C2-C3-C4-C5 62°; C3-C4-C5-O6 62°; C4-C5-O6-H18 -170°; C3-C4-C7-O8 60°; C4-C7-O8-C9 103° | 0.71 |